Interaction energies of [C-]#[N+]CCN and CCl, N···Cl (computed, isolated molecules, molecules kept rigid in the shapes that they have in contact, zero with the same shapes far apart, ±0.4 kJ/mol)

{"distance_angstrom": 3.20, "energy_kj_per_mol": -10}
{"distance_angstrom": 3.40, "energy_kj_per_mol": -17}
{"distance_angstrom": 3.60, "energy_kj_per_mol": -18}
{"distance_angstrom": 3.80, "energy_kj_per_mol": -17}
{"distance_angstrom": 4.00, "energy_kj_per_mol": -15}
{"distance_angstrom": 4.30, "energy_kj_per_mol": -12}
{"distance_angstrom": 4.60, "energy_kj_per_mol": -9}
{"distance_angstrom": 5.10, "energy_kj_per_mol": -6}
{"distance_angstrom": 5.60, "energy_kj_per_mol": -4}
{"distance_angstrom": 6.60, "energy_kj_per_mol": -2}
{"distance_angstrom": 7.60, "energy_kj_per_mol": -1}
{"distance_angstrom": 9.60, "energy_kj_per_mol": 0}